A distorted molecule, calculated positions (Å) and forces (eV/Å, ±0.009). Atoms in the order of the SMILES, hydrogens last

**OB(O)C=C=COc1ccccc1**

Energy above the relaxed shape: 4.476 eV

22
positions, forces
O -1.969 2.025 1.002 0.304 0.438 -0.250
B -1.926 2.230 -0.363 0.920 -1.496 1.356
O -3.115 2.447 -0.928 -0.488 0.509 -3.029
C -0.592 1.965 -1.223 -0.126 0.300 4.839
C 0.558 1.786 -0.587 -1.950 0.372 -1.378
C 1.611 1.718 0.129 4.550 -0.046 2.467
O 2.272 0.450 0.571 -1.242 2.697 -0.690
C 1.486 -0.629 0.433 -3.093 -1.638 0.418
C 1.922 -1.743 -0.221 10.676 10.917 -0.856
C 1.306 -2.794 -0.205 -5.749 -14.001 -2.136
C 0.031 -2.958 0.315 -0.405 -1.195 1.399
C -0.493 -1.793 0.989 -7.448 -14.650 -1.983
C 0.115 -0.787 0.957 10.426 17.117 1.049
H -2.849 2.184 1.380 0.548 -0.102 -0.429
H -2.982 2.454 -1.916 -0.661 0.129 1.609
H -0.597 2.128 -2.211 0.052 0.204 -3.645
H 2.308 2.620 0.463 -1.869 -2.125 -0.793
H 3.080 -1.546 -0.600 -3.011 -1.062 0.546
H 1.661 -3.807 -0.756 -0.287 2.580 1.296
H -0.422 -4.031 0.398 0.626 2.426 -0.353
H -1.513 -1.851 1.213 -1.279 -0.004 1.101
H -0.158 0.199 1.445 -0.497 -1.372 -0.541